Distorted molecules: calculated positions (Å), displacements from the relaxed shape (Å), forces (eV/Å, ±0.009) and work on the way back, half of force times distance (eV); atoms in the order of the SMILES, hydrogens last

# N#CC/C(=N/O)c1ccc(C#N)cc1

21
positions, displacements, forces, work
N 2.673 -1.013 2.817 0.062 -0.025 0.023 -0.168 1.563 -3.863 0.069
C 2.639 -0.676 1.667 -0.002 0.106 0.010 0.129 -2.644 5.283 0.114
C 2.638 -0.572 0.252 -0.024 -0.051 0.036 0.560 4.452 -0.673 0.132
C 1.415 -0.930 -0.482 0.041 -0.019 -0.014 -1.857 4.335 4.337 0.110
N 1.599 -1.824 -1.248 0.104 0.052 0.054 -1.938 -5.590 -5.601 0.397
O 0.215 -2.138 -1.905 -0.077 0.055 0.021 2.362 -0.871 -0.128 0.116
C 0.143 -0.193 -0.194 0.016 -0.039 0.006 0.603 -0.085 -0.838 -0.004
C -0.517 0.497 -1.215 -0.010 -0.022 0.032 1.859 -0.564 -2.261 0.039
C -1.598 1.272 -1.029 0.050 0.006 -0.018 -0.270 -0.279 2.117 0.027
C -2.119 1.383 0.259 0.054 0.047 -0.023 -2.071 0.162 -0.013 0.052
C -3.433 2.047 0.475 -0.078 -0.064 -0.054 0.406 0.929 0.653 0.063
N -4.367 2.699 0.764 -0.060 -0.040 0.037 1.241 -1.189 -0.617 0.025
C -1.531 0.678 1.272 0.021 0.018 -0.059 0.158 -0.745 3.124 0.097
C -0.369 -0.112 1.059 0.032 -0.034 -0.030 -1.125 0.560 1.782 0.054
H 2.806 0.570 0.094 -0.048 0.028 0.027 -0.269 -1.558 -0.066 0.016
H 3.473 -1.009 -0.219 -0.003 0.080 0.011 1.029 -0.879 -0.165 0.038
H 0.445 -2.927 -2.465 -0.094 0.013 0.010 -0.141 1.175 0.874 -0.019
H -0.130 0.419 -2.249 -0.027 -0.031 -0.002 -0.161 -0.078 0.806 -0.003
H -2.101 1.741 -1.784 0.036 -0.052 0.033 -0.910 1.082 -2.020 0.078
H -1.950 0.705 2.354 0.016 -0.011 0.028 0.644 0.031 -2.161 0.025
H 0.051 -0.625 1.933 -0.025 -0.026 0.026 -0.080 0.194 -0.568 0.009

Sum of the work: 1.437 eV. Energy above the relaxed shape: 1.457 eV

# [N-]=[N+]=N[C@@H]1CCC[C@@H](C2CC2)C1

27
positions, displacements, forces, work
N 2.862 -3.087 1.178 -0.187 -0.049 0.005 1.776 -8.601 -2.559 -0.038
N 2.673 -2.087 1.486 -0.013 -0.089 0.036 -2.325 11.946 3.686 0.450
N 2.491 -0.800 1.902 0.128 0.077 0.055 -0.716 -3.450 -0.860 0.202
C 1.381 -0.265 1.044 -0.030 -0.089 0.093 3.635 3.065 -2.716 0.317
C 1.251 1.362 1.462 0.001 0.124 -0.017 4.857 -10.441 8.891 0.720
C 0.434 1.995 0.756 0.181 -0.021 0.131 -11.399 8.947 -11.223 1.861
C -1.067 1.220 0.662 0.026 -0.080 0.097 2.481 12.453 -6.497 0.781
C -0.834 0.116 0.070 0.123 0.253 0.015 -3.346 -14.730 -5.855 2.113
C -0.771 -0.087 -1.508 -0.136 0.104 -0.088 9.559 2.759 5.641 0.755
C -1.704 0.025 -2.464 0.058 0.127 -0.056 -1.949 1.114 -4.966 -0.153
C -1.121 -1.279 -2.243 -0.082 0.129 -0.041 1.507 -5.872 0.068 0.442
C 0.033 -0.794 0.919 -0.038 0.104 0.020 0.392 -4.255 -2.470 0.253
H 1.884 -0.355 -0.098 0.033 -0.218 -0.046 -1.418 0.815 2.500 0.170
H 0.903 1.291 2.577 0.010 0.112 0.067 0.766 0.134 -1.559 0.041
H 2.159 1.746 1.422 -0.063 0.014 -0.077 4.450 1.440 0.322 0.142
H 0.759 2.213 -0.425 0.104 0.073 -0.041 -0.522 -1.175 2.584 0.123
H 0.202 3.119 0.930 0.077 0.099 -0.101 0.472 -1.760 0.691 0.104
H -1.418 1.198 1.516 0.106 -0.081 -0.054 -3.591 -0.152 8.187 0.405
H -1.731 1.763 -0.134 0.057 -0.087 -0.062 0.801 0.208 2.046 0.050
H -1.874 -0.627 -0.023 0.049 0.010 -0.203 1.503 1.709 1.414 0.098
H 0.278 0.331 -1.672 -0.014 0.054 0.055 -1.230 -0.601 -0.949 0.034
H -2.623 0.086 -2.165 0.139 0.102 -0.159 -5.474 0.502 1.981 0.512
H -1.668 0.519 -3.425 -0.072 0.093 -0.091 0.813 0.050 0.007 0.027
H -0.401 -1.588 -3.064 -0.011 0.168 -0.073 -0.831 0.194 1.394 0.030
H -1.528 -2.304 -1.605 0.031 -0.117 0.059 0.477 3.378 -1.996 0.249
H 0.074 -1.869 0.413 -0.129 0.038 -0.088 0.075 1.970 0.657 -0.004
H -0.423 -1.062 1.826 -0.128 -0.069 -0.099 -0.767 0.353 1.583 0.041

Sum of the work: 9.727 eV. Energy above the relaxed shape: 9.258 eV

# C=CO[C@@H](/C=C/P(C)C)C1CC1

29
positions, displacements, forces, work
C -0.992 1.540 -2.298 -0.060 0.003 0.014 2.594 1.764 -0.991 0.082
C -0.012 2.073 -1.479 0.061 -0.051 0.000 -3.750 -1.043 -2.384 0.088
O 0.039 1.872 -0.182 -0.061 -0.031 -0.029 3.335 2.318 -0.588 0.129
C -0.798 1.022 0.353 0.021 -0.007 -0.141 -3.563 0.753 5.061 0.397
C -0.432 -0.358 0.239 0.063 0.064 -0.038 -4.832 -2.576 2.359 0.279
C 0.607 -0.871 -0.288 0.011 0.018 0.045 3.112 -1.154 -2.048 0.039
P 0.844 -2.663 -0.450 -0.061 0.004 0.053 1.993 0.214 -0.311 0.069
C 2.664 -2.702 0.166 0.027 0.014 0.051 -0.679 -0.754 -2.872 0.088
C 1.296 -2.708 -2.263 0.031 0.012 0.044 -2.946 -2.833 0.104 0.060
C -0.749 1.413 1.915 0.043 0.048 -0.042 -3.396 -0.723 -0.534 0.079
C -2.055 1.088 2.750 -0.026 -0.021 -0.020 3.285 1.732 1.369 0.075
C -1.689 2.525 2.405 -0.075 0.007 -0.042 4.189 -3.061 4.273 0.258
H -1.590 0.721 -1.964 0.011 -0.023 0.052 -0.399 -0.231 -0.278 0.007
H -0.962 1.926 -3.381 -0.018 0.068 -0.041 -0.334 -0.972 1.910 0.069
H 0.534 2.905 -1.777 -0.078 0.014 0.038 1.260 1.039 -0.531 0.052
H -1.890 1.288 0.093 -0.064 0.053 -0.017 1.336 -0.778 -0.088 0.063
H -1.179 -1.119 0.742 0.039 -0.001 0.048 1.219 1.673 -1.000 0.001
H 1.322 -0.194 -0.754 0.009 -0.010 -0.005 0.178 -0.160 -0.086 -0.002
H 2.619 -2.555 1.182 -0.025 0.008 -0.010 0.210 0.026 2.424 0.015
H 3.084 -3.685 -0.131 0.019 0.012 -0.037 -0.238 0.482 0.533 0.009
H 3.308 -1.934 -0.284 0.051 0.018 0.074 -0.436 -0.041 -0.032 0.013
H 1.641 -3.710 -2.615 -0.014 -0.006 -0.050 -0.015 0.644 0.677 0.019
H 1.948 -1.993 -2.559 -0.045 -0.032 0.039 2.238 2.233 -0.630 0.098
H 0.378 -2.558 -2.858 0.033 0.002 0.009 0.174 0.084 0.317 -0.004
H 0.142 1.224 2.452 -0.018 0.034 0.014 0.911 0.009 0.113 0.007
H -1.962 0.768 3.811 -0.059 0.011 0.030 0.130 0.328 -1.035 0.018
H -2.848 0.679 2.270 0.044 -0.031 0.014 -2.135 -1.154 -1.517 0.040
H -1.219 3.111 3.229 -0.008 -0.013 -0.014 -0.755 -0.367 -0.783 -0.011
H -2.179 3.028 1.731 0.014 -0.029 0.019 -2.686 2.546 -3.432 0.088

Sum of the work: 2.124 eV. Energy above the relaxed shape: 2.089 eV

# C=C[C@@H](O/C=C/N(C)C)[S@@](C)=O

27
positions, displacements, forces, work
C 2.342 -2.748 0.730 0.000 0.000 0.000 -0.013 0.064 -0.026 0.000
C 1.015 -2.667 0.805 0.000 0.000 0.000 0.073 -0.145 -0.010 0.000
C 0.231 -1.476 0.378 0.000 0.000 0.000 -0.056 0.026 0.321 0.000
O 1.052 -0.513 -0.210 0.000 0.000 0.000 -0.188 -0.330 0.007 0.000
C 0.647 0.806 -0.163 0.000 0.000 0.000 -0.029 0.156 -0.013 0.000
C -0.590 1.249 0.097 0.000 0.000 0.000 -0.018 0.024 -0.037 0.000
N -0.995 2.585 0.049 0.000 0.000 0.000 0.040 -0.059 0.026 0.000
C -1.873 2.956 1.145 0.000 0.000 0.000 -0.074 -0.020 0.004 0.000
C 0.055 3.550 -0.181 0.000 0.000 0.000 0.008 0.010 -0.025 0.000
S -1.117 -1.997 -0.802 0.000 0.000 0.000 -2.213 -3.455 2.034 0.000
C -0.034 -2.679 -2.056 0.000 0.000 0.000 -0.233 -0.315 0.001 0.000
O -2.015 -3.468 0.069 -0.207 -0.340 0.202 2.800 3.978 -2.348 1.203
H 2.934 -1.928 0.352 0.000 0.000 0.000 0.006 -0.012 -0.009 0.000
H 2.855 -3.641 1.057 0.000 0.000 0.000 -0.020 0.016 0.013 0.000
H 0.417 -3.488 1.177 0.000 0.000 0.000 -0.075 0.028 -0.021 0.000
H -0.329 -1.065 1.224 0.000 0.000 0.000 0.018 -0.015 -0.045 0.000
H 1.471 1.452 -0.417 0.000 0.000 0.000 -0.002 -0.016 0.005 0.000
H -1.394 0.562 0.324 0.000 0.000 0.000 -0.025 -0.004 0.017 0.000
H -2.313 3.930 0.940 0.000 0.000 0.000 0.006 -0.012 -0.003 0.000
H -2.677 2.226 1.229 0.000 0.000 0.000 0.023 0.023 -0.003 0.000
H -1.346 3.003 2.106 0.000 0.000 0.000 0.017 0.005 0.007 0.000
H 0.541 3.349 -1.134 0.000 0.000 0.000 0.000 0.000 0.002 0.000
H -0.384 4.544 -0.222 0.000 0.000 0.000 -0.002 -0.002 -0.001 0.000
H 0.818 3.537 0.610 0.000 0.000 0.000 0.001 -0.004 0.010 0.000
H 0.653 -1.898 -2.380 0.000 0.000 0.000 -0.048 0.050 0.091 0.000
H -0.671 -2.990 -2.880 0.000 0.000 0.000 0.021 -0.014 0.026 0.000
H 0.504 -3.527 -1.643 0.000 0.000 0.000 -0.019 0.020 -0.022 0.000

Sum of the work: 1.203 eV. Energy above the relaxed shape: 1.962 eV